Relaxed molecules, calculated positions (Å). Atoms in no particular order

atom x y z
H1 0.772 -0.559 0.609
H2 6.129 -2.842 -0.206
H3 5.979 -1.995 1.430
C4 -1.365 0.951 -0.319
C5 1.518 0.184 0.351
H6 1.862 2.140 -0.489
C7 -2.586 1.383 -0.643
H8 -5.762 -0.866 -0.967
H9 -6.929 0.460 -0.720
H10 -5.947 -0.160 0.631
H11 3.848 -1.149 2.141
C12 4.219 -2.094 0.277
H13 2.451 -1.991 1.474
C14 -0.191 1.766 -0.551
O15 -5.067 2.148 -1.236
C16 5.510 -2.323 0.511
H17 3.561 0.652 0.348
H18 -2.809 2.341 -1.088
C19 -4.898 1.064 -0.752
H20 -1.265 -0.031 0.124
C21 -5.963 0.061 -0.434
C22 3.305 -1.361 1.217
H23 -0.366 2.734 -1.003
H24 3.777 -2.426 -0.656
C25 1.081 1.426 -0.254
C26 2.807 -0.084 0.610
O27 -3.674 0.572 -0.408

SMILES: C=CC/C=C/C=C\C=C\OC(C)=O

atom x y z
H1 -1.373 2.956 -2.542
C2 0.453 -0.933 1.189
H3 -0.166 -1.658 -0.664
H4 -1.428 -0.057 -2.167
C5 -0.374 -0.961 0.141
C6 -1.567 0.644 -1.336
O7 1.869 -2.659 0.362
H8 0.289 -0.263 2.018
H9 -1.126 1.534 0.892
F10 2.240 -0.745 3.282
H11 2.573 -2.699 2.923
H12 0.383 3.074 -2.284
H13 3.580 -1.553 2.013
H14 -0.277 1.790 -3.320
O15 -1.751 0.821 1.053
H16 -2.469 -0.739 0.000
C17 -0.446 2.387 -2.421
C18 1.622 -1.836 1.221
H19 -2.518 1.171 -1.473
C20 -1.587 -0.093 -0.007
C21 2.579 -1.747 2.395
O22 -0.504 1.566 -1.275

SMILES: COC[C@H](O)/C=C/C(=O)CF